Heats of reaction (calculated, isolated molecules, 298.15 K, from a machine-learned potential, ±3 kJ/mol):

reaction: heat of reaction (kJ/mol); Gibbs energy of reaction (kJ/mol)
C=C(C)C1CCC(C(C)C)C1 + hydrogen ([H][H]) ⇌ CC(C)C1CCC(C(C)C)C1: -120; -79
C=C(C)C1CCC(C2CC2)C1 + hydrogen ([H][H]) ⇌ C=C(C)C1CCC(C(C)C)C1: -157; -122